## Interaction energies of C=C[C@@H](C)F and C, C···C, computed (gas phase, molecules kept rigid in the shapes that they have in contact, zero with the same shapes far apart, ±0.004 eV)

distance (Å),energy (eV)
3.26,-0.013
3.46,-0.049
3.66,-0.057
3.86,-0.053
4.06,-0.045
4.36,-0.033
4.66,-0.023
5.16,-0.013
5.66,-0.007
6.66,-0.003
7.66,-0.001
9.66,0.000